## Conformers, computed (gas phase, atoms numbered as in the SMILES, hydrogens last, ±0.1 kcal/mol)

### NS(=O)(=O)c1cccc(NO)c1

conformer  shape                                                                          energy above the lowest (kcal/mol)
1          H13-N1-S2-O3 -49°; N1-S2-C5-C6 96°; C8-C9-N10-O11 -158°; C9-N10-O11-H19 -121°  0.00
2          H13-N1-S2-O3 133°; N1-S2-C5-C6 -85°; C8-C9-N10-O11 -26°; C9-N10-O11-H19 124°   0.21
3          H13-N1-S2-O3 130°; N1-S2-C5-C6 93°; C8-C9-N10-O11 -158°; C9-N10-O11-H19 -120°  0.23

### NS(=O)(=O)c1cccc(NS(=O)(=O)C2CC2)c1

conformer  shape                                                                                                energy above the lowest (kcal/mol)
1          H18-N1-S2-O3 4°; N1-S2-C5-C6 91°; C8-C9-N10-S11 65°; C9-N10-S11-O12 -56°; N10-S11-C14-C15 -81°       0.00
2          H18-N1-S2-O3 1°; N1-S2-C5-C6 -83°; C8-C9-N10-S11 -60°; C9-N10-S11-O12 61°; N10-S11-C14-C15 -76°      0.14
3          H18-N1-S2-O3 130°; N1-S2-C5-C6 100°; C8-C9-N10-S11 155°; C9-N10-S11-O12 -169°; N10-S11-C14-C15 -79°  0.65
4          H18-N1-S2-O3 6°; N1-S2-C5-C6 108°; C8-C9-N10-S11 -121°; C9-N10-S11-O12 -57°; N10-S11-C14-C15 -82°    0.69
5          H18-N1-S2-O3 -5°; N1-S2-C5-C6 -99°; C8-C9-N10-S11 -92°; C9-N10-S11-O12 162°; N10-S11-C14-C15 157°    1.54

### NS(=O)(=O)c1cccc(O[C@@]23CCC[C@H]2CC3)c1

conformer  shape                                                                          energy above the lowest (kcal/mol)
1          H19-N1-S2-O3 -125°; N1-S2-C5-C6 96°; C8-C9-O10-C11 -179°; C9-O10-C11-C12 79°   0.00
2          H19-N1-S2-O3 -132°; N1-S2-C5-C6 -90°; C8-C9-O10-C11 -178°; C9-O10-C11-C12 79°  0.01
3          H19-N1-S2-O3 -2°; N1-S2-C5-C6 89°; C8-C9-O10-C11 180°; C9-O10-C11-C12 80°      0.02
4          H19-N1-S2-O3 0°; N1-S2-C5-C6 -95°; C8-C9-O10-C11 0°; C9-O10-C11-C12 80°        0.69

### NS(=O)(=O)c1cccc(O[C@@H]2CCCN[C@@H]2Br)c1

conformer  shape                                                                                                                     energy above the lowest (kcal/mol)
1          H19-N1-S2-O3 9°; N1-S2-C5-C6 94°; C8-C9-O10-C11 -170°; C9-O10-C11-C12 -167°; O10 on C11 equatorial; Br17 on C16 axial     0.00
2          H19-N1-S2-O3 -135°; N1-S2-C5-C6 76°; C8-C9-O10-C11 -169°; C9-O10-C11-C12 -168°; O10 on C11 equatorial; Br17 on C16 axial  0.03
3          H19-N1-S2-O3 -130°; N1-S2-C5-C6 -92°; C8-C9-O10-C11 17°; C9-O10-C11-C12 -170°; O10 on C11 equatorial; Br17 on C16 axial   1.05
4          H19-N1-S2-O3 4°; N1-S2-C5-C6 93°; C8-C9-O10-C11 16°; C9-O10-C11-C12 -169°; O10 on C11 equatorial; Br17 on C16 axial       1.32
5          H19-N1-S2-O3 -122°; N1-S2-C5-C6 -90°; C8-C9-O10-C11 51°; C9-O10-C11-C12 -176°; O10 on C11 equatorial; Br17 on C16 axial   1.46

### NS(=O)(=O)c1cccc(O[C@@H]2CCCN[C@H]2Br)c1

conformer  shape                                                                                                                        energy above the lowest (kcal/mol)
1          H19-N1-S2-O3 -130°; N1-S2-C5-C6 90°; C8-C9-O10-C11 -2°; C9-O10-C11-C12 -164°                                                 0.00
2          H19-N1-S2-O3 134°; N1-S2-C5-C6 95°; C8-C9-O10-C11 96°; C9-O10-C11-C12 31°; O10 on C11 axial; Br17 on C16 axial               1.12
3          H19-N1-S2-O3 130°; N1-S2-C5-C6 -93°; C8-C9-O10-C11 -59°; C9-O10-C11-C12 -92°; O10 on C11 equatorial; Br17 on C16 equatorial  4.16
4          H19-N1-S2-O3 5°; N1-S2-C5-C6 93°; C8-C9-O10-C11 -60°; C9-O10-C11-C12 -91°; O10 on C11 equatorial; Br17 on C16 equatorial     4.59

### NS(=O)(=O)c1cccc(S(=O)(=O)c2conc2NO)c1

conformer  shape                                                                                                                                  energy above the lowest (kcal/mol)
1          H21-N1-S2-O3 -129°; N1-S2-C5-C6 99°; C8-C9-S10-O11 -167°; C9-S10-C13-C14 93°; N16-C17-N18-O19 112°; hydrogen bond O19-H···O12 1.97 Å   0.00
2          H21-N1-S2-O3 -131°; N1-S2-C5-C6 -94°; C8-C9-S10-O11 38°; C9-S10-C13-C14 -93°; N16-C17-N18-O19 -112°; hydrogen bond O19-H···O11 1.97 Å  0.00
3          H21-N1-S2-O3 1°; N1-S2-C5-C6 -99°; C8-C9-S10-O11 3°; C9-S10-C13-C14 92°; N16-C17-N18-O19 112°; hydrogen bond O19-H···O12 1.99 Å        0.23
4          H21-N1-S2-O3 -2°; N1-S2-C5-C6 98°; C8-C9-S10-O11 145°; C9-S10-C13-C14 94°; N16-C17-N18-O19 113°; hydrogen bond O19-H···O11 2.00 Å      0.45